**Reaction enthalpies from bond strengths, computed (isolated molecules, 298.15 K, bond dissociation enthalpies in kJ/mol, from a machine-learned potential, ±2 kJ/mol)**

CC(=O)NC(O)C(O)CC#N + hydrogen sulfide (S) → CC(=O)NC(O)C(O)S + acetonitrile (CC#N); broken C-C in CC(=O)NC(O)C(O)CC#N 342.1, S-H in hydrogen sulfide (S) 380.5; formed C-S in CC(=O)NC(O)C(O)S 304.5, C-H in acetonitrile (CC#N) 403.1; ΔH 722.6 - 707.6 = 15.0 kJ/mol

CC(=O)OC(O)C(C)O + hydrogen sulfide (S) → CC(O)S + CC(=O)OCO; broken C-C in CC(=O)OC(O)C(C)O 372.1, S-H in hydrogen sulfide (S) 380.5; formed C-S in CC(O)S 304.1, C-H in CC(=O)OCO 410.4; ΔH 752.6 - 714.5 = 38.1 kJ/mol